**Vibrations (computed, gas phase, harmonic)**

CC(=O)NNC(=O)NCc1ccccc1, C10H13N3O2:

Frequencies (harmonic, cm-1): 22, 29, 48, 55, 75, 98, 100, 181, 222, 265, 294, 308, 367, 411, 421, 470, 479, 536, 548, 594, 601, 627, 654, 676, 712, 744, 767, 799, 823, 866, 908, 934, 953, 993, 1010, 1014, 1018, 1048, 1053, 1060, 1107, 1156, 1173, 1202, 1204, 1235, 1260, 1280, 1309, 1333, 1360, 1397, 1406, 1474, 1481, 1488, 1491, 1499, 1510, 1535, 1565, 1635, 1655, 1775, 1791, 3056, 3060, 3111, 3147, 3151, 3169, 3180, 3188, 3196, 3207, 3547, 3627, 3635
Zero-point energy: 6.223 eV
Entropy at 298.15 K (vibrations below 60 cm^-1 counted as 60): 510.8 J/(mol K)
Rotational constants (GHz): 0.884, 0.405, 0.318

CP(C)[C@@]1(SCc2cccc(C=O)c2)CCO[C@@H](F)O1, C14H18FO3PS:

Frequencies (harmonic, cm-1): 15, 27, 55, 67, 80, 90, 106, 120, 144, 171, 176, 192, 204, 226, 234, 240, 252, 268, 290, 308, 334, 359, 365, 388, 431, 440, 446, 498, 509, 563, 586, 632, 660, 681, 694, 699, 730, 732, 797, 815, 825, 836, 870, 881, 902, 911, 921, 941, 949, 958, 967, 1006, 1009, 1016, 1022, 1046, 1081, 1102, 1111, 1121, 1175, 1178, 1182, 1185, 1205, 1255, 1263, 1291, 1298, 1316, 1328, 1330, 1349, 1370, 1393, 1407, 1411, 1431, 1462, 1463, 1466, 1476, 1478, 1480, 1482, 1514, 1524, 1634, 1654, 1755, 2925, 3032, 3032, 3034, 3047, 3057, 3059, 3111, 3117, 3118, 3120, 3133, 3135, 3142, 3153, 3184, 3199, 3212
Zero-point energy: 8.162 eV
Entropy at 298.15 K (vibrations below 60 cm^-1 counted as 60): 616.7 J/(mol K)
Rotational constants (GHz): 0.533, 0.179, 0.169

CP(C)[C@@]1(SCc2cccc(C=O)c2)CCO[C@H](F)O1, C14H18FO3PS:

Frequencies (harmonic, cm-1): 27, 31, 46, 54, 84, 98, 112, 115, 135, 154, 180, 199, 205, 216, 230, 239, 252, 266, 295, 308, 340, 346, 361, 380, 438, 443, 446, 486, 505, 563, 592, 634, 663, 687, 698, 700, 725, 736, 795, 818, 824, 839, 874, 879, 902, 923, 928, 941, 947, 954, 973, 989, 1006, 1017, 1024, 1047, 1077, 1100, 1104, 1124, 1172, 1178, 1182, 1183, 1193, 1257, 1265, 1286, 1295, 1318, 1330, 1333, 1346, 1367, 1392, 1404, 1413, 1428, 1460, 1461, 1466, 1472, 1478, 1480, 1481, 1515, 1525, 1634, 1653, 1753, 2948, 3032, 3035, 3036, 3039, 3064, 3064, 3122, 3124, 3129, 3131, 3138, 3139, 3139, 3172, 3179, 3193, 3207
Zero-point energy: 8.163 eV
Entropy at 298.15 K (vibrations below 60 cm^-1 counted as 60): 617.3 J/(mol K)
Rotational constants (GHz): 0.483, 0.216, 0.180

O=C(Nc1cccc(F)c1)c1cc(OC(F)(F)F)ccn1, C13H8F4N2O2:

Frequencies (harmonic, cm-1): 19, 27, 40, 55, 72, 93, 134, 160, 176, 198, 231, 240, 266, 329, 356, 382, 432, 437, 445, 462, 498, 524, 532, 569, 589, 617, 628, 648, 688, 697, 708, 720, 734, 777, 787, 796, 837, 848, 884, 908, 909, 928, 981, 987, 988, 1000, 1016, 1019, 1095, 1119, 1148, 1170, 1191, 1223, 1236, 1252, 1278, 1283, 1308, 1311, 1320, 1340, 1352, 1463, 1491, 1513, 1522, 1588, 1624, 1649, 1655, 1663, 1752, 3181, 3189, 3204, 3225, 3231, 3248, 3257, 3553
Zero-point energy: 5.394 eV
Entropy at 298.15 K (vibrations below 60 cm^-1 counted as 60): 558.4 J/(mol K)
Rotational constants (GHz): 1.084, 0.098, 0.092

CN[C@@H]1CCN[C@@H]([Si](C)(C)COC(F)(F)F)N1, C9H20F3N3OSi:

Frequencies (harmonic, cm-1): 17, 24, 34, 65, 75, 91, 103, 127, 134, 145, 149, 157, 174, 188, 204, 222, 240, 262, 307, 316, 351, 393, 438, 442, 472, 508, 547, 596, 622, 629, 655, 680, 696, 718, 727, 734, 752, 772, 811, 820, 848, 865, 870, 882, 890, 903, 952, 998, 1034, 1049, 1067, 1094, 1109, 1138, 1153, 1172, 1181, 1186, 1246, 1255, 1265, 1268, 1275, 1290, 1291, 1294, 1342, 1351, 1371, 1379, 1389, 1397, 1452, 1459, 1460, 1469, 1472, 1474, 1483, 1484, 1490, 1495, 1497, 1513, 1532, 2933, 2971, 3018, 3025, 3033, 3037, 3040, 3049, 3062, 3098, 3100, 3101, 3106, 3108, 3117, 3125, 3147, 3474, 3500, 3541
Zero-point energy: 8.311 eV
Entropy at 298.15 K (vibrations below 60 cm^-1 counted as 60): 609.4 J/(mol K)
Rotational constants (GHz): 0.534, 0.288, 0.218

CC(O)(O)C[Si](C)(C)C, C6H16O2Si:

Frequencies (harmonic, cm-1): 51, 90, 131, 149, 166, 179, 185, 215, 225, 230, 237, 253, 316, 342, 357, 409, 432, 539, 564, 621, 678, 684, 696, 705, 715, 776, 816, 818, 865, 870, 884, 949, 971, 1069, 1089, 1158, 1242, 1256, 1281, 1287, 1293, 1344, 1398, 1427, 1459, 1460, 1463, 1468, 1472, 1480, 1488, 1493, 1503, 3018, 3025, 3029, 3030, 3047, 3084, 3098, 3106, 3107, 3109, 3110, 3128, 3131, 3148, 3813, 3824
Zero-point energy: 5.830 eV
Entropy at 298.15 K (vibrations below 60 cm^-1 counted as 60): 465.3 J/(mol K)
Rotational constants (GHz): 2.055, 0.839, 0.826